**Calculated electron affinities of radicals (isolated molecules, 298.15 K, ±2 kJ/mol)**

| radical | anion | electron affinity (kJ/mol) |
| --- | --- | --- |
| Nc1ncn(C=N[O])n1 | Nc1ncn(C=N[O-])n1 | 230.0 |
| [NH]c1ncn(C=NO)n1 | [NH-]c1ncn(C=NO)n1 | 232.6 |
| CS(=O)(=O)[CH]OC(=O)NCO | CS(=O)(=O)[CH-]OC(=O)NCO | 238.3 |
| [CH2]S(=O)(=O)COC(=O)NCO | [CH2-]S(=O)(=O)COC(=O)NCO | 266.1 |
| CS(=O)(=O)COC(=O)NC[O] | CS(=O)(=O)COC(=O)NC[O-] | 284.9 |
| CS(=O)(=O)COC(=O)[N]CO | CS(=O)(=O)COC(=O)[N-]CO | 347.4 |